# Vibrations, calculated (gas phase, harmonic)

## OB(O)[C@@H]1CCN[C@@H](/C=C/Cn2cnc(S)n2)C1, C10H17BN4O2S

Harmonic vibrations (cm^-1): 17, 20, 33, 42, 66, 90, 102, 143, 173, 177, 186, 242, 256, 274, 304, 314, 349, 372, 404, 428, 448, 454, 475, 496, 533, 548, 597, 634, 655, 681, 731, 751, 771, 797, 844, 854, 870, 890, 933, 942, 955, 956, 969, 1005, 1008, 1015, 1034, 1047, 1054, 1091, 1105, 1124, 1131, 1159, 1201, 1206, 1209, 1221, 1251, 1275, 1283, 1298, 1321, 1322, 1330, 1345, 1359, 1374, 1380, 1390, 1395, 1403, 1406, 1425, 1463, 1477, 1489, 1493, 1505, 1512, 1550, 1723, 2727, 2902, 2936, 2992, 3037, 3043, 3058, 3085, 3094, 3102, 3113, 3138, 3174, 3274, 3509, 3865, 3868
Zero-point energy: 7.753 eV
Entropy at 298.15 K (vibrations below 60 cm^-1 counted as 60): 573.5 J/(mol K)
Rotational constants (GHz): 1.301, 0.106, 0.105

## C=C[C@@H](CO)C[C@@H](N)C=C, C8H15NO

Harmonic vibrations (cm^-1): 27, 71, 78, 101, 139, 165, 234, 268, 294, 306, 321, 334, 379, 400, 455, 506, 566, 702, 708, 815, 845, 878, 930, 945, 948, 986, 1012, 1023, 1028, 1050, 1084, 1088, 1120, 1148, 1173, 1232, 1256, 1260, 1295, 1310, 1318, 1336, 1350, 1375, 1388, 1400, 1439, 1466, 1470, 1492, 1516, 1652, 1687, 1696, 2981, 2989, 3010, 3053, 3075, 3109, 3126, 3140, 3143, 3152, 3234, 3234, 3496, 3585, 3799
Zero-point energy: 6.025 eV
Entropy at 298.15 K (vibrations below 60 cm^-1 counted as 60): 450.5 J/(mol K)
Rotational constants (GHz): 1.793, 0.744, 0.663

## C=C[C@@H](CO)C[C@H](N)C=C, C8H15NO

Harmonic vibrations (cm^-1): 63, 83, 93, 114, 133, 182, 245, 274, 304, 320, 336, 365, 430, 468, 534, 586, 654, 688, 703, 839, 894, 901, 935, 938, 958, 962, 1004, 1021, 1024, 1034, 1064, 1090, 1124, 1147, 1195, 1205, 1269, 1282, 1302, 1312, 1322, 1330, 1361, 1387, 1399, 1418, 1454, 1463, 1483, 1499, 1529, 1656, 1692, 1692, 2963, 3017, 3024, 3043, 3066, 3070, 3128, 3143, 3144, 3154, 3236, 3240, 3489, 3576, 3592
Zero-point energy: 6.053 eV
Entropy at 298.15 K (vibrations below 60 cm^-1 counted as 60): 440.0 J/(mol K)
Rotational constants (GHz): 1.940, 0.759, 0.615

## [SiH3][C@@H]1C=CCC[C@@H]1Cc1ccccc1, C13H18Si

Harmonic vibrations (cm^-1): 33, 54, 60, 89, 140, 160, 173, 221, 242, 283, 356, 403, 412, 426, 456, 491, 522, 574, 609, 629, 647, 686, 712, 740, 765, 782, 827, 838, 859, 903, 919, 929, 943, 960, 967, 976, 987, 988, 996, 1004, 1019, 1043, 1050, 1070, 1082, 1113, 1126, 1154, 1170, 1180, 1194, 1199, 1235, 1256, 1272, 1305, 1320, 1330, 1345, 1361, 1378, 1382, 1404, 1424, 1483, 1484, 1490, 1500, 1533, 1632, 1654, 1692, 2240, 2246, 2248, 2988, 3000, 3017, 3017, 3030, 3061, 3064, 3085, 3148, 3167, 3169, 3171, 3184, 3194, 3206
Zero-point energy: 7.369 eV
Entropy at 298.15 K (vibrations below 60 cm^-1 counted as 60): 485.5 J/(mol K)
Rotational constants (GHz): 1.195, 0.330, 0.299

## O=C(O)[C@@H](COC(F)(F)F)Oc1ccccc1, C10H9F3O4

Harmonic vibrations (cm^-1): 16, 34, 38, 50, 72, 91, 124, 161, 181, 225, 256, 324, 345, 418, 440, 443, 461, 514, 558, 600, 605, 616, 623, 626, 663, 690, 704, 766, 774, 832, 836, 855, 909, 945, 980, 985, 1003, 1017, 1047, 1048, 1106, 1126, 1149, 1173, 1200, 1201, 1233, 1254, 1271, 1286, 1316, 1324, 1338, 1359, 1371, 1391, 1438, 1493, 1510, 1533, 1641, 1651, 1849, 3072, 3082, 3140, 3190, 3196, 3205, 3210, 3217, 3736
Zero-point energy: 5.092 eV
Entropy at 298.15 K (vibrations below 60 cm^-1 counted as 60): 523.9 J/(mol K)
Rotational constants (GHz): 0.950, 0.233, 0.205